A distorted molecule, calculated positions (Å), displacements from the relaxed shape (Å), forces (kcal/mol/Å, ±0.2) and work on the way back, half of force times distance (kcal/mol). Atoms in the order of the SMILES, hydrogens last

OC/C=C/c1cccc(CO)c1

| atom | x (Å) | y (Å) | z (Å) | dx (Å) | dy (Å) | dz (Å) | Fx (kcal/mol/Å) | Fy (kcal/mol/Å) | Fz (kcal/mol/Å) | work (kcal/mol) |
| --- | --- | --- | --- | --- | --- | --- | --- | --- | --- | --- |
| O1 | 0.964 | 1.472 | -4.533 | -0.021 | -0.025 | 0.016 | -9.6 | 12.3 | -15.2 | 0.2 |
| C2 | 0.354 | 2.017 | -3.388 | -0.004 | -0.052 | 0.019 | -44.2 | 50.0 | -30.2 | 1.5 |
| C3 | -0.181 | 0.934 | -2.500 | -0.033 | -0.090 | -0.033 | 138.3 | 131.7 | 104.0 | 9.9 |
| C4 | 0.266 | 0.942 | -1.191 | 0.012 | 0.004 | 0.003 | -56.2 | -42.7 | -47.7 | 0.5 |
| C5 | -0.202 | -0.042 | -0.203 | -0.028 | 0.006 | -0.007 | 19.7 | 5.2 | 22.4 | 0.3 |
| C6 | -1.185 | -1.013 | -0.390 | -0.035 | 0.008 | 0.066 | -10.0 | 49.7 | -136.2 | 4.1 |
| C7 | -1.499 | -1.914 | 0.523 | 0.010 | 0.017 | -0.001 | -58.9 | -61.6 | 0.4 | 0.8 |
| C8 | -1.001 | -1.828 | 1.748 | -0.092 | 0.060 | -0.034 | 42.1 | -18.7 | 84.5 | 3.9 |
| C9 | 0.030 | -0.915 | 1.984 | -0.031 | 0.018 | -0.076 | 18.8 | -21.9 | 109.4 | 4.6 |
| C10 | 0.743 | -0.827 | 3.446 | 0.017 | 0.045 | 0.036 | -23.2 | -5.9 | -55.2 | 1.3 |
| O11 | 0.792 | 0.506 | 3.935 | 0.015 | 0.063 | -0.006 | -45.9 | 2.8 | 2.1 | 0.3 |
| C12 | 0.449 | -0.053 | 1.062 | 0.032 | -0.033 | -0.004 | 3.9 | 57.6 | -62.8 | 0.8 |
| H13 | 1.650 | 0.925 | -4.214 | -0.029 | 0.011 | 0.023 | 27.7 | -22.7 | 6.0 | 0.5 |
| H14 | -0.534 | 2.645 | -3.905 | -0.070 | -0.018 | -0.102 | 40.4 | -27.7 | 36.0 | 3.0 |
| H15 | 1.040 | 2.767 | -2.873 | 0.000 | 0.023 | 0.009 | -20.7 | -24.3 | -8.3 | 0.3 |
| H16 | -0.863 | 0.373 | -2.853 | -0.012 | 0.061 | 0.030 | -104.2 | -97.4 | -53.7 | 3.2 |
| H17 | 0.933 | 1.680 | -0.833 | -0.043 | 0.012 | 0.005 | 16.6 | 13.7 | 1.6 | 0.3 |
| H18 | -1.738 | -1.067 | -1.440 | -0.105 | -0.007 | -0.019 | 30.0 | 3.4 | 52.8 | 2.1 |
| H19 | -2.191 | -2.729 | 0.330 | 0.077 | -0.057 | 0.015 | -2.7 | 8.0 | -6.2 | 0.4 |
| H20 | -1.294 | -2.554 | 2.547 | -0.092 | 0.042 | 0.000 | 7.0 | 18.1 | -17.5 | -0.1 |
| H21 | 1.768 | -1.188 | 3.370 | 0.003 | 0.000 | 0.036 | 0.3 | 6.6 | -1.9 | 0.0 |
| H22 | 0.214 | -1.553 | 4.052 | -0.006 | 0.002 | -0.046 | -5.7 | 4.9 | 14.5 | 0.3 |
| H23 | -0.155 | 0.852 | 3.963 | -0.034 | 0.070 | -0.006 | 45.6 | -17.6 | -1.5 | 1.4 |
| H24 | 1.176 | 0.770 | 1.252 | 0.012 | 0.039 | -0.037 | -9.1 | -23.6 | 2.5 | 0.6 |

Sum of the work: 40.2 kcal/mol. Energy above the relaxed shape: 40.1 kcal/mol